# Conformers, computed (gas phase, atoms numbered as in the SMILES, hydrogens last, machine-learned potential, ±0.4 kJ/mol)

## O=C[C@H]1C[C@H](S)CO1

conformer: shape | ΔE (kJ/mol)
- 1: O1-C2-C3-C4 35°; C4-C5-S6-H14 -58° | 0.00
- 2: O1-C2-C3-C4 36°; C4-C5-S6-H14 177° | 0.21
- 3: O1-C2-C3-C4 26°; C4-C5-S6-H14 -65° | 1.26
- 4: O1-C2-C3-C4 33°; C4-C5-S6-H14 71° | 1.61
- 5: O1-C2-C3-C4 31°; C4-C5-S6-H14 64° | 4.28

## COC1(C#N)CCN(C(=O)CN[C@](O)(F)Oc2nc(Cl)ns2)CC1

- 1: C1-O2-C3-C4 60°; C7-N8-C9-O10 6°; N8-C9-C11-N12 175°; C9-C11-N12-C13 143°; C11-N12-C13-O14 56°; hydrogen bond N12-H···O10 2.05 Å; hydrogen bond O14-H···N18 1.98 Å | 0.00
- 2: C1-O2-C3-C4 59°; C7-N8-C9-O10 1°; N8-C9-C11-N12 174°; C9-C11-N12-C13 143°; C11-N12-C13-O14 179°; hydrogen bond N12-H···O10 2.04 Å | 14.69
- 3: C1-O2-C3-C4 49°; C7-N8-C9-O10 179°; N8-C9-C11-N12 -168°; C9-C11-N12-C13 -77°; C11-N12-C13-O14 73°; hydrogen bond N12-H···N18 2.18 Å; hydrogen bond O14-H···O10 1.70 Å | 15.51
- 4: C1-O2-C3-C4 -60°; C7-N8-C9-O10 160°; N8-C9-C11-N12 -63°; C9-C11-N12-C13 156°; C11-N12-C13-O14 53°; hydrogen bond O14-H···N18 1.98 Å | 19.53
- 5: C1-O2-C3-C4 -61°; C7-N8-C9-O10 -176°; N8-C9-C11-N12 177°; C9-C11-N12-C13 71°; C11-N12-C13-O14 -86°; hydrogen bond O14-H···O10 1.65 Å | 19.66

## C=Cc1cc2ccc(C(C)(C)C)cc2o1

- 1: C1-C2-C3-C4 180°; C7-C8-C9-C10 -60° | 0.00
- 2: C1-C2-C3-C4 -180°; C7-C8-C9-C10 0° | 1.53
- 3: C1-C2-C3-C4 0°; C7-C8-C9-C10 -180° | 7.00
- 4: C1-C2-C3-C4 0°; C7-C8-C9-C10 0° | 8.70

## C=CCOCCC(=O)O

- 1: C1-C2-C3-O4 123°; C2-C3-O4-C5 -71°; C3-O4-C5-C6 -180°; O4-C5-C6-C7 179°; C5-C6-C7-O8 -6° | 0.00
- 2: C1-C2-C3-O4 126°; C2-C3-O4-C5 177°; C3-O4-C5-C6 -171°; O4-C5-C6-C7 70°; C5-C6-C7-O8 29° | 0.32
- 3: C1-C2-C3-O4 9°; C2-C3-O4-C5 82°; C3-O4-C5-C6 -176°; O4-C5-C6-C7 -178°; C5-C6-C7-O8 0° | 2.09
- 4: C1-C2-C3-O4 -2°; C2-C3-O4-C5 180°; C3-O4-C5-C6 175°; O4-C5-C6-C7 -66°; C5-C6-C7-O8 -140°; hydrogen bond O9-H···O4 1.82 Å | 2.82
- 5: C1-C2-C3-O4 8°; C2-C3-O4-C5 80°; C3-O4-C5-C6 -180°; O4-C5-C6-C7 65°; C5-C6-C7-O8 136°; hydrogen bond O9-H···O4 1.82 Å | 3.97

## O=S(=O)(O)OCc1ccncc1

- 1: O1-S2-O4-H13 32°; O1-S2-O5-C6 -29°; S2-O5-C6-C7 -70°; O5-C6-C7-C8 -69° | 0.00
- 2: O1-S2-O4-H13 29°; O1-S2-O5-C6 164°; S2-O5-C6-C7 76°; O5-C6-C7-C8 -105° | 0.62
- 3: O1-S2-O4-H13 -161°; O1-S2-O5-C6 -40°; S2-O5-C6-C7 175°; O5-C6-C7-C8 -39° | 1.23
- 4: O1-S2-O4-H13 25°; O1-S2-O5-C6 173°; S2-O5-C6-C7 173°; O5-C6-C7-C8 -49° | 2.66
- 5: O1-S2-O4-H13 28°; O1-S2-O5-C6 174°; S2-O5-C6-C7 -115°; O5-C6-C7-C8 -105° | 2.92

## C#Cc1ccnc(C=C)c1

conformer: shape; ΔE (kJ/mol)
- 1: N6-C7-C8-C9 -1°; 0.00
- 2: N6-C7-C8-C9 179°; 2.85